## Computed conformers (gas phase, atoms numbered as in the SMILES, hydrogens last, machine-learned potential, ±0.4 kJ/mol)

### CN1SCC[C@H]1O[C@H]1CC[C@H]2CCCCC[C@@H]2C1

conformer,shape,relative energy (kJ/mol)
1,C5-C6-O7-C8 -180°; C6-O7-C8-C9 137°; O7 on C8 axial; C12 on C11 equatorial; C16 on C17 equatorial,0.0
2,C5-C6-O7-C8 174°; C6-O7-C8-C9 72°; O7 on C8 axial; C12 on C11 equatorial; C16 on C17 equatorial,0.7
3,C5-C6-O7-C8 -174°; C6-O7-C8-C9 66°,9.7
4,C5-C6-O7-C8 59°; C6-O7-C8-C9 109°; O7 on C8 axial; C12 on C11 equatorial; C16 on C17 equatorial,15.7
5,C5-C6-O7-C8 -94°; C6-O7-C8-C9 156°,21.3

### CN1SCC[C@H]1O[C@H]1CC[C@@H]2CCCCC[C@H]2C1

conformer,shape,relative energy (kJ/mol)
1,C5-C6-O7-C8 175°; C6-O7-C8-C9 74°; O7 on C8 equatorial; C12 on C11 equatorial; C16 on C17 equatorial,0.0
2,C5-C6-O7-C8 179°; C6-O7-C8-C9 133°; O7 on C8 equatorial; C12 on C11 equatorial; C16 on C17 equatorial,1.2
3,C5-C6-O7-C8 -166°; C6-O7-C8-C9 85°; O7 on C8 equatorial; C12 on C11 equatorial; C16 on C17 equatorial,2.5
4,C5-C6-O7-C8 59°; C6-O7-C8-C9 109°; O7 on C8 equatorial; C12 on C11 equatorial; C16 on C17 equatorial,15.3

### CN1SCC[C@H]1O[C@H]1CC[C@@H]2CCCCC[C@@H]2C1

conformer,shape,relative energy (kJ/mol)
1,C5-C6-O7-C8 -150°; C6-O7-C8-C9 -52°; O7 on C8 equatorial; C12 on C11 equatorial; C16 on C17 axial,0.0
2,C5-C6-O7-C8 179°; C6-O7-C8-C9 79°; O7 on C8 equatorial; C12 on C11 equatorial; C16 on C17 axial,0.0
3,C5-C6-O7-C8 -180°; C6-O7-C8-C9 133°; O7 on C8 equatorial; C12 on C11 equatorial; C16 on C17 axial,1.2
4,C5-C6-O7-C8 -166°; C6-O7-C8-C9 85°; O7 on C8 equatorial; C12 on C11 equatorial; C16 on C17 axial,2.2
5,C5-C6-O7-C8 177°; C6-O7-C8-C9 66°,8.1